Proton affinities, calculated (isolated molecules, 298.15 K, ±0.5 kcal/mol):

**C=C(C)c1cc(C(N)=O)on1**

| ion formed | atom | proton affinity (kcal/mol) |
| --- | --- | --- |
| C=C(C)c1cc(C(N)=O)o[nH+]1 | N | 206.3 |
| C=C(C)c1cc(C(N)=[OH+])on1 | O | 203.2 |

**NCCC(C=O)C(=O)NCN**

| ion formed | atom | proton affinity (kcal/mol) |
| --- | --- | --- |
| NCNC(=O)C(C=O)CC[NH3+] | N | 232.6 |
| NCCC(C=O)C(=[OH+])NCN | O | 228.0 |
| NCCC(C=O)C(=O)NC[NH3+] | N | 225.2 |

**CSC(=O)CC(C)=O**

| ion formed | atom | proton affinity (kcal/mol) |
| --- | --- | --- |
| CSC(=[OH+])CC(C)=O | O | 209.7 |
| C[SH+]C(=O)CC(C)=O | S | 192.7 |

**CNc1ccc(NN)cn1**

| ion formed | atom | proton affinity (kcal/mol) |
| --- | --- | --- |
| CNc1ccc(NN)c[nH+]1 | N | 237.5 |
| C[NH2+]c1ccc(NN)cn1 | N | 224.8 |
| CNc1ccc([NH2+]N)cn1 | N | 217.9 |
| CNc1ccc(N[NH3+])cn1 | N | 214.9 |

**COC1CCCC(C(N)=O)O1**

| ion formed | atom | proton affinity (kcal/mol) |
| --- | --- | --- |
| COC1CCCC(C(N)=[OH+])O1 | O | 215.8 |